Reaction enthalpies from bond strengths (calculated, gas phase, 298.15 K, bond dissociation enthalpies in kcal/mol, machine-learned potential, ±0.5 kcal/mol)

CC(C)c1nc(C(C)(C)C)c[nH]1 + CCl (chloromethane) -> Cc1nc(C(C)(C)C)c[nH]1 + CC(C)Cl: ΔH -3.9 kcal/mol
  broken: C-C in CC(C)c1nc(C(C)(C)C)c[nH]1 107.2, C-Cl in CCl (chloromethane) 83.6
  formed: C-C in Cc1nc(C(C)(C)C)c[nH]1 109.4, C-Cl in CC(C)Cl 85.3

C=C(C=O)C1CO1 + CCl (chloromethane) -> C=C(C(C)=O)C1CO1 + Cl (hydrogen chloride): ΔH -13.3 kcal/mol
  broken: C-H in C=C(C=O)C1CO1 91.2, C-Cl in CCl (chloromethane) 83.6
  formed: C-C in C=C(C(C)=O)C1CO1 85.1, H-Cl in Cl (hydrogen chloride) 103.0